**Geometry and vibrations, calculated (isolated molecules, Å, at the energy minimum)**

c1coc(COCOC2CCC2)c1, C10H14O3

Vibrational wavenumbers, cm⁻¹: 22, 38, 44, 65, 91, 153, 178, 241, 322, 331, 395, 453, 479, 600, 612, 642, 648, 752, 764, 768, 793, 831, 882, 900, 921, 927, 936, 940, 951, 973, 997, 1034, 1067, 1069, 1094, 1112, 1155, 1168, 1185, 1193, 1207, 1249, 1253, 1255, 1259, 1263, 1275, 1302, 1316, 1341, 1392, 1404, 1428, 1445, 1478, 1490, 1493, 1515, 1520, 1545, 1640, 3015, 3039, 3062, 3068, 3072, 3077, 3099, 3125, 3128, 3135, 3145, 3257, 3268, 3291
Zero-point energy: 602 kJ/mol
Entropy at 298.15 K (vibrations below 60 cm^-1 counted as 60): 464.1 J/(mol K)
Rotational constants (GHz): 2.522, 0.338, 0.328

27
c1coc(COCOC2CCC2)c1 C10H14O3
C 1.81 2.20 -3.43
C 2.95 1.51 -3.18
O 2.90 0.91 -1.96
C 1.69 1.22 -1.42
C 1.38 0.65 -0.09
O 1.13 -0.76 -0.13
C -0.06 -1.09 -0.78
O -1.20 -0.66 -0.09
C -1.39 -1.30 1.14
C -0.73 -0.73 2.41
C -2.04 -1.06 3.16
C -2.76 -1.07 1.79
C 0.98 2.00 -2.28
H 1.59 2.77 -4.31
H 3.86 1.36 -3.74
H 2.22 0.77 0.58
H 0.51 1.17 0.32
H -0.12 -0.63 -1.77
H -0.05 -2.18 -0.86
H -1.18 -2.37 1.04
H 0.20 -1.18 2.75
H -0.61 0.35 2.31
H -2.01 -2.05 3.60
H -2.39 -0.35 3.90
H -3.12 -0.07 1.53
H -3.55 -1.80 1.61
H -0.01 2.39 -2.11

CSC/C=N/CN, C4H10N2S

Vibrational wavenumbers, cm⁻¹: 39, 72, 114, 135, 172, 230, 280, 328, 382, 472, 545, 711, 759, 844, 892, 926, 958, 979, 1000, 1056, 1087, 1144, 1211, 1243, 1255, 1360, 1376, 1391, 1405, 1457, 1472, 1488, 1505, 1671, 1710, 3006, 3014, 3047, 3065, 3093, 3130, 3137, 3150, 3505, 3590
Zero-point energy: 379 kJ/mol
Entropy at 298.15 K (vibrations below 60 cm^-1 counted as 60): 396.7 J/(mol K)
Rotational constants (GHz): 4.184, 1.030, 0.887

17
CSC/C=N/CN C4H10N2S
C -1.65 1.02 -1.50
S -1.54 -0.69 -2.06
C 0.21 -0.99 -1.70
C 0.43 -1.05 -0.22
N 1.05 -0.12 0.39
C 1.16 -0.25 1.84
N 0.60 0.87 2.56
H -2.68 1.33 -1.65
H -0.99 1.66 -2.07
H -1.40 1.10 -0.44
H 0.83 -0.22 -2.15
H 0.44 -1.95 -2.16
H -0.01 -1.90 0.30
H 0.67 -1.17 2.19
H 2.22 -0.32 2.08
H 1.03 1.73 2.23
H -0.39 0.95 2.36